Molecules relaxed and distorted: calculated positions (Å); atoms in the order of the SMILES, hydrogens last

NC(=O)C#CC[C@H]1CO1

0.458 eV higher:
N1: at (0.572, 0.624, -3.019)
C2: at (0.078, -0.586, -2.646)
O3: at (0.037, -1.473, -3.323)
C4: at (-0.376, -0.622, -1.261)
C5: at (-0.749, -0.631, -0.114)
C6: at (-1.176, -0.628, 1.280)
C7: at (-0.282, 0.197, 2.176)
C8: at (1.114, 0.479, 1.857)
O9: at (0.098, 1.480, 1.696)
H10: at (0.488, 1.417, -2.412)
H11: at (0.836, 0.749, -3.979)
H12: at (-2.192, -0.233, 1.340)
H13: at (-1.208, -1.652, 1.658)
H14: at (-0.574, 0.185, 3.220)
H15: at (1.525, 0.102, 0.930)
H16: at (1.814, 0.670, 2.659)

Relaxed:
N1: at (0.572, 0.624, -3.019)
C2: at (0.078, -0.586, -2.646)
O3: at (0.034, -1.550, -3.381)
C4: at (-0.376, -0.622, -1.261)
C5: at (-0.749, -0.631, -0.114)
C6: at (-1.176, -0.628, 1.280)
C7: at (-0.282, 0.197, 2.176)
C8: at (1.114, 0.479, 1.857)
O9: at (0.098, 1.480, 1.696)
H10: at (0.488, 1.417, -2.412)
H11: at (0.836, 0.749, -3.979)
H12: at (-2.192, -0.233, 1.340)
H13: at (-1.208, -1.652, 1.658)
H14: at (-0.574, 0.185, 3.220)
H15: at (1.525, 0.102, 0.930)
H16: at (1.814, 0.670, 2.659)

N#Cc1ccc(C#CCOc2ccccc2)cc1

Relaxed:
N1: at (4.794, -1.219, -5.090)
C2: at (3.853, -0.991, -4.454)
C3: at (2.687, -0.708, -3.668)
C4: at (2.539, -1.295, -2.409)
C5: at (1.411, -1.024, -1.652)
C6: at (0.420, -0.168, -2.144)
C7: at (-0.738, 0.108, -1.354)
C8: at (-1.703, 0.331, -0.660)
C9: at (-2.852, 0.583, 0.210)
O10: at (-2.837, -0.208, 1.382)
C11: at (-1.900, 0.090, 2.333)
C12: at (-1.931, -0.718, 3.470)
C13: at (-1.035, -0.491, 4.501)
C14: at (-0.099, 0.538, 4.412)
C15: at (-0.074, 1.333, 3.277)
C16: at (-0.969, 1.117, 2.229)
C17: at (0.576, 0.417, -3.406)
C18: at (1.703, 0.149, -4.165)
H19: at (3.304, -1.956, -2.033)
H20: at (1.287, -1.472, -0.677)
H21: at (-3.771, 0.312, -0.304)
H22: at (-2.906, 1.645, 0.464)
H23: at (-2.665, -1.510, 3.523)
H24: at (-1.067, -1.120, 5.380)
H25: at (0.598, 0.713, 5.218)
H26: at (0.649, 2.132, 3.191)
H27: at (-0.911, 1.739, 1.348)
H28: at (-0.190, 1.077, -3.784)
H29: at (1.827, 0.596, -5.140)

10.229 eV higher:
N1: at (4.749, -1.211, -4.972)
C2: at (3.793, -0.970, -4.539)
C3: at (2.796, -0.642, -3.732)
C4: at (2.598, -1.403, -2.356)
C5: at (1.317, -0.932, -1.660)
C6: at (0.361, -0.216, -2.180)
C7: at (-0.782, 0.175, -1.271)
C8: at (-1.657, 0.438, -0.682)
C9: at (-2.807, 0.545, 0.202)
O10: at (-2.907, -0.355, 1.366)
C11: at (-1.964, -0.001, 2.350)
C12: at (-1.992, -0.695, 3.575)
C13: at (-1.069, -0.688, 4.623)
C14: at (-0.146, 0.464, 4.376)
C15: at (-0.141, 1.176, 3.358)
C16: at (-1.023, 1.144, 2.303)
C17: at (0.564, 0.468, -3.369)
C18: at (1.787, 0.264, -4.310)
H19: at (3.280, -1.889, -2.113)
H20: at (1.277, -1.431, -0.636)
H21: at (-3.742, 0.291, -0.308)
H22: at (-2.900, 1.816, 0.414)
H23: at (-2.604, -1.454, 3.603)
H24: at (-1.042, -1.074, 5.475)
H25: at (0.627, 0.707, 5.292)
H26: at (0.834, 2.035, 3.214)
H27: at (-0.870, 1.711, 1.380)
H28: at (-0.178, 1.015, -3.744)
H29: at (1.773, 0.602, -5.145)

CC(O)(O)Cc1ccc(C#N)cc1

3.084 eV higher:
C1: at (-1.478, -2.563, 1.876)
C2: at (-0.988, -1.144, 1.240)
O3: at (0.270, -0.897, 2.040)
O4: at (-1.880, -0.113, 1.425)
C5: at (-0.768, -1.268, -0.161)
C6: at (0.032, -0.199, -0.698)
C7: at (-0.551, 0.959, -1.200)
C8: at (0.038, 2.183, -1.473)
C9: at (1.486, 2.296, -1.607)
C10: at (2.175, 3.247, -2.210)
N11: at (2.682, 4.238, -2.599)
C12: at (2.071, 1.026, -1.299)
C13: at (1.384, -0.192, -0.647)
H14: at (-1.786, -2.435, 2.923)
H15: at (-0.757, -3.259, 1.830)
H16: at (-2.382, -2.672, 1.338)
H17: at (0.522, 0.030, 1.873)
H18: at (-2.106, 0.077, 2.328)
H19: at (-1.672, -1.436, -0.658)
H20: at (-0.098, -2.146, -0.403)
H21: at (-1.722, 1.006, -0.963)
H22: at (-0.503, 3.015, -1.943)
H23: at (3.234, 1.125, -1.189)
H24: at (2.128, -0.986, -0.490)

Relaxed:
C1: at (-1.483, -2.469, 1.921)
C2: at (-0.934, -1.177, 1.356)
O3: at (0.209, -0.871, 2.116)
O4: at (-1.879, -0.132, 1.452)
C5: at (-0.607, -1.305, -0.136)
C6: at (0.102, -0.099, -0.681)
C7: at (-0.613, 1.039, -1.066)
C8: at (0.044, 2.166, -1.534)
C9: at (1.438, 2.170, -1.619)
C10: at (2.123, 3.335, -2.100)
N11: at (2.675, 4.277, -2.488)
C12: at (2.166, 1.043, -1.237)
C13: at (1.494, -0.080, -0.773)
H14: at (-1.741, -2.325, 2.969)
H15: at (-0.737, -3.258, 1.856)
H16: at (-2.374, -2.764, 1.372)
H17: at (0.599, -0.072, 1.746)
H18: at (-2.053, 0.006, 2.387)
H19: at (-1.544, -1.467, -0.668)
H20: at (0.015, -2.190, -0.265)
H21: at (-1.690, 1.038, -0.987)
H22: at (-0.511, 3.043, -1.833)
H23: at (3.243, 1.051, -1.308)
H24: at (2.058, -0.956, -0.481)

CN(C)c1ccc(N[N+](=O)[O-])cc1

0.554 eV higher:
C1: at (1.117, -2.926, 0.258)
N2: at (0.024, -2.098, 0.720)
C3: at (-0.364, -2.274, 2.105)
C4: at (-0.109, -0.834, 0.169)
C5: at (-0.926, 0.140, 0.773)
C6: at (-1.107, 1.384, 0.193)
C7: at (-0.533, 1.806, -0.926)
N8: at (-0.656, 2.983, -1.592)
N9: at (-0.032, 4.094, -1.015)
O10: at (0.185, 4.064, 0.177)
O11: at (0.180, 5.024, -1.777)
C12: at (0.381, 0.774, -1.583)
C13: at (0.547, -0.484, -1.023)
H14: at (1.019, -3.132, -0.807)
H15: at (2.098, -2.469, 0.433)
H16: at (1.077, -3.877, 0.780)
H17: at (0.192, -1.619, 2.785)
H18: at (-1.428, -2.083, 2.235)
H19: at (-0.179, -3.306, 2.388)
H20: at (-1.437, -0.073, 1.698)
H21: at (-1.748, 2.113, 0.666)
H22: at (-0.495, 3.043, -2.586)
H23: at (0.912, 1.026, -2.492)
H24: at (1.202, -1.184, -1.517)

Relaxed:
C1: at (1.117, -2.926, 0.258)
N2: at (0.024, -2.098, 0.720)
C3: at (-0.364, -2.274, 2.105)
C4: at (-0.109, -0.834, 0.169)
C5: at (-0.926, 0.140, 0.773)
C6: at (-1.107, 1.384, 0.193)
C7: at (-0.450, 1.712, -0.986)
N8: at (-0.656, 2.983, -1.592)
N9: at (-0.032, 4.094, -1.015)
O10: at (0.185, 4.064, 0.177)
O11: at (0.180, 5.024, -1.777)
C12: at (0.381, 0.774, -1.583)
C13: at (0.547, -0.484, -1.023)
H14: at (1.019, -3.132, -0.807)
H15: at (2.098, -2.469, 0.433)
H16: at (1.077, -3.877, 0.780)
H17: at (0.192, -1.619, 2.785)
H18: at (-1.428, -2.083, 2.235)
H19: at (-0.179, -3.306, 2.388)
H20: at (-1.437, -0.073, 1.698)
H21: at (-1.748, 2.113, 0.666)
H22: at (-0.495, 3.043, -2.586)
H23: at (0.912, 1.026, -2.492)
H24: at (1.202, -1.184, -1.517)